Conformers, calculated (gas phase, atoms numbered as in the SMILES, hydrogens last, ±0.4 kJ/mol)

C=C(C)[C@H]1N[C@H]1c1ccc([N+](=O)[O-])cc1:

conformer,shape,energy above the lowest (kJ/mol)
1,C1-C2-C4-N5 -152°; N5-C6-C7-C8 -6°; C9-C10-N11-O12 -179°,0.0
2,C1-C2-C4-N5 26°; N5-C6-C7-C8 11°; C9-C10-N11-O12 0°,1.8
3,C1-C2-C4-N5 162°; N5-C6-C7-C8 -41°; C9-C10-N11-O12 178°,7.7
4,C1-C2-C4-N5 -124°; N5-C6-C7-C8 22°; C9-C10-N11-O12 -179°,11.1

N#C[C@]1(C[C@]2(F)C[C@H](F)[C@H](Cl)C[C@H](O)N2)CN[C@@H]2CCC[C@@H]21:

conformer,shape,energy above the lowest (kJ/mol)
1,C2-C3-C4-C5 69°; C3-C4-C5-F6 -168°; C12-C13-O14-H32 -66°,0.0
2,C2-C3-C4-C5 -39°; C3-C4-C5-F6 -42°; C12-C13-O14-H32 -172°,6.6
3,C2-C3-C4-C5 -69°; C3-C4-C5-F6 -55°; C12-C13-O14-H32 -63°,11.1
4,C2-C3-C4-C5 -56°; C3-C4-C5-F6 -175°; C12-C13-O14-H32 -67°,12.1

N#C[C@]1(C[C@]2(F)C[C@H](F)[C@H](Cl)C[C@@H](O)N2)CN[C@@H]2CCC[C@@H]21:

conformer,shape,energy above the lowest (kJ/mol)
1,C2-C3-C4-C5 -71°; C3-C4-C5-F6 -66°; C12-C13-O14-H32 178°; hydrogen bond O14-H···N1 2.04 Å,0.0
2,C2-C3-C4-C5 -62°; C3-C4-C5-F6 -63°; C12-C13-O14-H32 -177°,12.0
3,C2-C3-C4-C5 -54°; C3-C4-C5-F6 -173°; C12-C13-O14-H32 -169°,14.5
4,C2-C3-C4-C5 67°; C3-C4-C5-F6 63°; C12-C13-O14-H32 162°,19.0
5,C2-C3-C4-C5 49°; C3-C4-C5-F6 174°; C12-C13-O14-H32 -159°; hydrogen bond O14-H···N1 2.15 Å,21.4

N#C[C@]1(C[C@]2(F)C[C@@H](F)[C@@H](Cl)C[C@@H](O)N2)CN[C@H]2CCC[C@H]21:

conformer,shape,energy above the lowest (kJ/mol)
1,C2-C3-C4-C5 59°; C3-C4-C5-F6 177°; C12-C13-O14-H32 68°,0.0
2,C2-C3-C4-C5 -69°; C3-C4-C5-F6 -65°; C12-C13-O14-H32 167°,6.4
3,C2-C3-C4-C5 72°; C3-C4-C5-F6 66°; C12-C13-O14-H32 156°,7.7
4,C2-C3-C4-C5 62°; C3-C4-C5-F6 -171°; C12-C13-O14-H32 -178°; hydrogen bond O14-H···N1 2.14 Å,11.0
5,C2-C3-C4-C5 -49°; C3-C4-C5-F6 -166°; C12-C13-O14-H32 55°,20.0

N#C[C@]1(C[C@]2(F)C[C@@H](F)[C@@H](Cl)C[C@@H](O)N2)CN[C@@H]2CCC[C@@H]21:

conformer,shape,energy above the lowest (kJ/mol)
1,C2-C3-C4-C5 64°; C3-C4-C5-F6 -175°; C12-C13-O14-H32 62°,0.0
2,C2-C3-C4-C5 77°; C3-C4-C5-F6 74°; C12-C13-O14-H32 63°,0.3
3,C2-C3-C4-C5 -71°; C3-C4-C5-F6 -68°; C12-C13-O14-H32 179°; hydrogen bond O14-H···N1 2.05 Å,5.0
4,C2-C3-C4-C5 71°; C3-C4-C5-F6 60°; C12-C13-O14-H32 -59°,12.7
5,C2-C3-C4-C5 -64°; C3-C4-C5-F6 -61°; C12-C13-O14-H32 97°,12.8

CS(=O)(=O)c1nc2cc(NC(=O)n3ccnn3)ccc2[nH]1:

conformer,shape,energy above the lowest (kJ/mol)
1,C1-S2-C5-N6 50°; C8-C9-N10-C11 -2°; C9-N10-C11-O12 0°; N10-C11-N13-C14 -179°; hydrogen bond N10-H···N17 2.12 Å,0.0
2,C1-S2-C5-N6 -50°; C8-C9-N10-C11 174°; C9-N10-C11-O12 0°; N10-C11-N13-C14 -180°; hydrogen bond N10-H···N17 2.12 Å,1.0
3,C1-S2-C5-N6 -1°; C8-C9-N10-C11 0°; C9-N10-C11-O12 0°; N10-C11-N13-C14 -180°; hydrogen bond N10-H···N17 2.12 Å,4.2
4,C1-S2-C5-N6 0°; C8-C9-N10-C11 -180°; C9-N10-C11-O12 0°; N10-C11-N13-C14 -180°; hydrogen bond N10-H···N17 2.11 Å,5.3